Calculated tautomers (isolated molecules, 298.15 K, machine-learned potential, ±0.7 kcal/mol)

tautomer A              tautomer B              ΔH (A to B) (kcal/mol)  ΔG (A to B) (kcal/mol)
O=C1CC(c2ccccc2)CCN1CO  OCN1CCC(c2ccccc2)C=C1O  23.0                    22.5